Bond dissociation enthalpy by substituent (computed, isolated molecules, 298.15 K, ±0.5 kcal/mol)

substituent: molecule, product, bond dissociation enthalpy (kcal/mol)
- methoxy: COC[SiH2]C(C)=O, [CH2]OC + CC(=O)[SiH2], 77.9
- mercapto: CC(=O)[SiH2]CS, CC(=O)[SiH2] + [CH2]S, 80.0
- trifluoromethoxy: CC(=O)[SiH2]COC(F)(F)F, CC(=O)[SiH2] + [CH2]OC(F)(F)F, 81.5
- acetoxy: CC(=O)OC[SiH2]C(C)=O, [CH2]OC(C)=O + CC(=O)[SiH2], 83.0
- H: C[SiH2]C(C)=O, [CH3] + CC(=O)[SiH2], 88.1
- dihydroxyboryl: CC(=O)[SiH2]CB(O)O, CC(=O)[SiH2] + [CH2]B(O)O, 89.9
- methylsulfonyl: CC(=O)[SiH2]CS(C)(=O)=O, CC(=O)[SiH2] + [CH2]S(C)(=O)=O, 91.6